Geometry (computed, isolated molecules, Å, at the energy minimum)

42
C15H20BrFN2O3
C -1.298 1.848 2.209
H -3.767 1.004 1.204
H -2.144 0.658 -2.036
C -3.285 1.276 0.265
N 1.216 0.707 2.235
F 2.328 -4.241 -1.911
H -0.735 2.263 -3.518
O 1.277 -2.284 -1.536
H -2.645 -1.225 1.130
H 3.681 -1.413 0.488
C -1.947 0.552 0.094
N -0.217 2.616 -2.723
H -0.640 2.886 3.978
H 0.673 2.134 -2.710
Br 3.455 -4.687 0.892
C -1.374 0.898 -1.296
C 1.594 -3.518 -0.998
C 0.865 1.585 3.177
H 4.128 -2.438 -0.891
H 1.612 1.805 3.928
H -2.274 2.308 2.220
O 2.008 0.999 -0.695
H 2.748 -0.960 -2.136
C 0.328 0.425 1.307
C -0.970 0.941 1.201
H -0.534 0.242 -1.520
C 2.295 -1.327 -1.219
H -2.959 -1.221 -0.608
C 2.446 -3.195 0.217
H -3.949 0.979 -0.546
C 1.686 -0.140 -0.505
C -0.384 2.180 3.202
C -0.934 2.350 -1.482
H -3.183 2.360 0.231
H -1.801 3.010 -1.446
H 0.679 -4.068 -0.802
H -1.329 -1.539 -0.012
H 1.796 -2.871 1.024
C 3.298 -2.049 -0.305
C -2.230 -0.955 0.158
O 0.762 -0.541 0.397
H -0.278 2.644 -0.663

Structure: CC(C)(CCN)c1cccnc1OC(=O)[C@H]1C[C@H](Br)[C@H](F)O1